## Calculated acidities (isolated molecules, 298.15 K, ±1.9 kJ/mol)

### O=C(Nc1nnns1)C1CCCCCC1

ion formed,atom,deprotonation enthalpy (kJ/mol)
O=C([N-]c1nnns1)C1CCCCCC1,N,1361.5
O=C(Nc1nnns1)[C-]1CCCCCC1,C,1443.4

### Sc1ncn[nH]1

ion formed,atom,deprotonation enthalpy (kJ/mol)
[S-]c1ncn[nH]1,S,1368.1
Sc1ncn[n-]1,N,1411.8

### C=CC(S)N=C=O

ion formed,atom,deprotonation enthalpy (kJ/mol)
C=CC([S-])N=C=O,S,1415.6

### ON=C(Br)CS

ion formed,atom,deprotonation enthalpy (kJ/mol)
ON=C(Br)C[S-],S,1431.7
[O-]N=C(Br)CS,O,1440.1

### O=C(O)C(Cl)(OCCO)S(=O)(=O)c1nc(Cl)ns1

ion formed,atom,deprotonation enthalpy (kJ/mol)
O=C([O-])C(Cl)(OCCO)S(=O)(=O)c1nc(Cl)ns1,O,1284.9

### C[Si](C)(C)c1ccccc1S(=O)(=O)Nc1nnon1

ion formed,atom,deprotonation enthalpy (kJ/mol)
C[Si](C)(C)c1ccccc1S(=O)(=O)[N-]c1nnon1,N,1315.2

### CCC(O)=CC(C)=O

ion formed,atom,deprotonation enthalpy (kJ/mol)
CCC([O-])=CC(C)=O,O,1440.8